Computed conformers (gas phase, atoms numbered as in the SMILES, hydrogens last, machine-learned potential, ±0.1 kcal/mol):

**C#Cn1c([N+](=O)[O-])cnc1C(C)(C)[C@@H](CO)SC**

conformer: shape | ΔE (kcal/mol)
1: N3-C4-N5-O6 174°; N9-C10-C11-C12 -6°; C10-C11-C14-C15 -160°; C11-C14-C15-O16 -168°; C14-C15-O16-H30 -50° | 0.00
2: N3-C4-N5-O6 -175°; N9-C10-C11-C12 7°; C10-C11-C14-C15 57°; C11-C14-C15-O16 -66°; C14-C15-O16-H30 91° | 0.55
3: N3-C4-N5-O6 6°; N9-C10-C11-C12 7°; C10-C11-C14-C15 50°; C11-C14-C15-O16 -75°; C14-C15-O16-H30 168° | 0.90
4: N3-C4-N5-O6 -171°; N9-C10-C11-C12 166°; C10-C11-C14-C15 179°; C11-C14-C15-O16 -174°; C14-C15-O16-H30 -58° | 1.63
5: N3-C4-N5-O6 -4°; N9-C10-C11-C12 -116°; C10-C11-C14-C15 -162°; C11-C14-C15-O16 -63°; C14-C15-O16-H30 -175° | 1.82

**C=Cc1ccc([Si](C)(C)C)s1**

1: C1-C2-C3-C4 180°; C5-C6-Si7-C8 121° | 0.00
2: C1-C2-C3-C4 0°; C5-C6-Si7-C8 119° | 1.09

**N/C=C(\CN)C1CC1**

1: H9-N1-C2-C3 -29°; C2-C3-C4-N5 51°; C3-C4-N5-H14 60°; C2-C3-C6-C7 100°; hydrogen bond N1-H···N5 2.15 Å | 0.00
2: H9-N1-C2-C3 -149°; C2-C3-C4-N5 -24°; C3-C4-N5-H14 -179°; C2-C3-C6-C7 -32°; hydrogen bond N1-H···N5 2.14 Å | 1.12
3: H9-N1-C2-C3 19°; C2-C3-C4-N5 97°; C3-C4-N5-H14 -52°; C2-C3-C6-C7 107° | 2.11
4: H9-N1-C2-C3 -23°; C2-C3-C4-N5 113°; C3-C4-N5-H14 -54°; C2-C3-C6-C7 -26° | 2.38
5: H9-N1-C2-C3 152°; C2-C3-C4-N5 -91°; C3-C4-N5-H14 57°; C2-C3-C6-C7 108° | 3.26

**C[Si](C)(C)C/C(S)=N/O**

1: C1-Si2-C5-C6 -68°; Si2-C5-C6-S7 83°; C5-C6-S7-H21 -179°; C6-N8-O9-H22 178° | 0.00
2: C1-Si2-C5-C6 -72°; Si2-C5-C6-S7 78°; C5-C6-S7-H21 4°; C6-N8-O9-H22 176° | 0.78
3: C1-Si2-C5-C6 -177°; Si2-C5-C6-S7 174°; C5-C6-S7-H21 33°; C6-N8-O9-H22 16° | 6.10
4: C1-Si2-C5-C6 65°; Si2-C5-C6-S7 91°; C5-C6-S7-H21 -35°; C6-N8-O9-H22 -15° | 6.39
5: C1-Si2-C5-C6 -72°; Si2-C5-C6-S7 -98°; C5-C6-S7-H21 138°; C6-N8-O9-H22 -21° | 6.68

**C[Si](C)(C)C/C(S)=N\O**

1: C1-Si2-C5-C6 -55°; Si2-C5-C6-S7 -91°; C5-C6-S7-H21 177°; C6-N8-O9-H22 178° | 0.00
2: C1-Si2-C5-C6 28°; Si2-C5-C6-S7 -97°; C5-C6-S7-H21 175°; C6-N8-O9-H22 176° | 0.62
3: C1-Si2-C5-C6 -175°; Si2-C5-C6-S7 -89°; C5-C6-S7-H21 9°; C6-N8-O9-H22 178° | 1.16

**Cc1c(Cl)cc(Cl)cc1C(C)C**

1: C8-C9-C10-C11 -90° | 0.00
2: C8-C9-C10-C11 111° | 1.91